Conformers, calculated (isolated molecules, atoms numbered as in the SMILES, hydrogens last, from a machine-learned potential, ±0.1 kcal/mol):

**O=C(CS)OC(=O)COC(F)(F)F**

| conformer | shape | energy above the lowest (kcal/mol) |
| --- | --- | --- |
| 1 | O1-C2-C3-S4 25°; C2-C3-S4-H16 -49°; O1-C2-O5-C6 16°; C2-O5-C6-O7 -133°; O5-C6-C8-O9 21° | 0.00 |
| 2 | O1-C2-C3-S4 -22°; C2-C3-S4-H16 46°; O1-C2-O5-C6 16°; C2-O5-C6-O7 -133°; O5-C6-C8-O9 23° | 0.52 |
| 3 | O1-C2-C3-S4 104°; C2-C3-S4-H16 72°; O1-C2-O5-C6 -14°; C2-O5-C6-O7 153°; O5-C6-C8-O9 -156° | 0.57 |
| 4 | O1-C2-C3-S4 -105°; C2-C3-S4-H16 -72°; O1-C2-O5-C6 13°; C2-O5-C6-O7 -152°; O5-C6-C8-O9 159° | 0.57 |
| 5 | O1-C2-C3-S4 106°; C2-C3-S4-H16 69°; O1-C2-O5-C6 -3°; C2-O5-C6-O7 -174°; O5-C6-C8-O9 179° | 1.07 |

**O=C(CS)OC(=O)Cc1ccco1**

| conformer | shape | energy above the lowest (kcal/mol) |
| --- | --- | --- |
| 1 | O1-C2-C3-S4 -20°; C2-C3-S4-H16 46°; O1-C2-O5-C6 21°; C2-O5-C6-O7 -136°; O5-C6-C8-C9 34° | 0.00 |
| 2 | O1-C2-C3-S4 0°; C2-C3-S4-H16 179°; O1-C2-O5-C6 -23°; C2-O5-C6-O7 139°; O5-C6-C8-C9 -35° | 0.84 |
| 3 | O1-C2-C3-S4 21°; C2-C3-S4-H16 -42°; O1-C2-O5-C6 14°; C2-O5-C6-O7 -132°; O5-C6-C8-C9 49° | 1.19 |
| 4 | O1-C2-C3-S4 108°; C2-C3-S4-H16 64°; O1-C2-O5-C6 13°; C2-O5-C6-O7 -130°; O5-C6-C8-C9 47° | 1.29 |
| 5 | O1-C2-C3-S4 105°; C2-C3-S4-H16 61°; O1-C2-O5-C6 11°; C2-O5-C6-O7 37°; O5-C6-C8-C9 50° | 1.79 |

**O=C(C[SiH3])OC(=O)CCF**

| conformer | shape | energy above the lowest (kcal/mol) |
| --- | --- | --- |
| 1 | O1-C2-C3-Si4 87°; O1-C2-O5-C6 -149°; C2-O5-C6-O7 12°; O5-C6-C8-C9 50°; C6-C8-C9-F10 57° | 0.00 |
| 2 | O1-C2-C3-Si4 87°; O1-C2-O5-C6 -148°; C2-O5-C6-O7 7°; O5-C6-C8-C9 -176°; C6-C8-C9-F10 -180° | 0.44 |
| 3 | O1-C2-C3-Si4 -96°; O1-C2-O5-C6 -10°; C2-O5-C6-O7 141°; O5-C6-C8-C9 -145°; C6-C8-C9-F10 69° | 0.49 |
| 4 | O1-C2-C3-Si4 -112°; O1-C2-O5-C6 -145°; C2-O5-C6-O7 9°; O5-C6-C8-C9 -53°; C6-C8-C9-F10 -61° | 1.28 |
| 5 | O1-C2-C3-Si4 31°; O1-C2-O5-C6 134°; C2-O5-C6-O7 -9°; O5-C6-C8-C9 178°; C6-C8-C9-F10 -180° | 1.89 |

**O=C(C[SiH3])OC(=O)COC(F)(F)F**

| conformer | shape | energy above the lowest (kcal/mol) |
| --- | --- | --- |
| 1 | O1-C2-C3-Si4 95°; O1-C2-O5-C6 -12°; C2-O5-C6-O7 133°; O5-C6-C8-O9 -25°; C6-C8-O9-C10 -90° | 0.00 |
| 2 | O1-C2-C3-Si4 93°; O1-C2-O5-C6 -15°; C2-O5-C6-O7 134°; O5-C6-C8-O9 -26°; C6-C8-O9-C10 173° | 0.05 |
| 3 | O1-C2-C3-Si4 114°; O1-C2-O5-C6 143°; C2-O5-C6-O7 -10°; O5-C6-C8-O9 179°; C6-C8-O9-C10 -96° | 1.94 |
| 4 | O1-C2-C3-Si4 7°; O1-C2-O5-C6 -17°; C2-O5-C6-O7 134°; O5-C6-C8-O9 -22°; C6-C8-O9-C10 170° | 2.04 |

**O=C(C[SiH3])OC(=O)C[SiH3]**

| conformer | shape | energy above the lowest (kcal/mol) |
| --- | --- | --- |
| 1 | O1-C2-C3-Si4 -90°; O1-C2-O5-C6 4°; C2-O5-C6-O7 -118°; O5-C6-C8-Si9 76° | 0.00 |
| 2 | O1-C2-C3-Si4 104°; O1-C2-O5-C6 121°; C2-O5-C6-O7 -3°; O5-C6-C8-Si9 78° | 0.16 |
| 3 | O1-C2-C3-Si4 86°; O1-C2-O5-C6 -146°; C2-O5-C6-O7 8°; O5-C6-C8-Si9 -167° | 0.86 |
| 4 | O1-C2-C3-Si4 23°; O1-C2-O5-C6 136°; C2-O5-C6-O7 -12°; O5-C6-C8-Si9 -92° | 1.03 |
| 5 | O1-C2-C3-Si4 115°; O1-C2-O5-C6 140°; C2-O5-C6-O7 -10°; O5-C6-C8-Si9 -179° | 1.21 |

**O=C(Cc1ccccc1)OC(=O)CC(F)F**

| conformer | shape | energy above the lowest (kcal/mol) |
| --- | --- | --- |
| 1 | O1-C2-C3-C4 131°; C2-C3-C4-C5 -70°; O1-C2-O10-C11 137°; C2-O10-C11-O12 -19°; O10-C11-C13-C14 -173° | 0.00 |
| 2 | O1-C2-C3-C4 140°; C2-C3-C4-C5 119°; O1-C2-O10-C11 141°; C2-O10-C11-O12 -25°; O10-C11-C13-C14 167° | 0.15 |
| 3 | O1-C2-C3-C4 138°; C2-C3-C4-C5 119°; O1-C2-O10-C11 141°; C2-O10-C11-O12 -22°; O10-C11-C13-C14 165° | 0.17 |
| 4 | O1-C2-C3-C4 138°; C2-C3-C4-C5 -57°; O1-C2-O10-C11 140°; C2-O10-C11-O12 -18°; O10-C11-C13-C14 -66° | 0.75 |
| 5 | O1-C2-C3-C4 99°; C2-C3-C4-C5 95°; O1-C2-O10-C11 -18°; C2-O10-C11-O12 144°; O10-C11-C13-C14 -147° | 0.84 |